## Deprotonation enthalpies of CSC1CCCC1N, calculated (isolated molecules, 298.15 K, ±0.02 eV)

ion formed: atom; deprotonation enthalpy (eV)
CSC1CCCC1[NH-]: N; 16.810